Geometry (computed, isolated molecules, Å, at the energy minimum):

47
C17H23N5OS
H 0.3184 -1.7923 3.4256
H 3.4439 -0.7410 -1.5765
H -3.8996 0.8958 1.1353
H 1.2288 -1.7387 1.0382
H -1.0909 -3.1064 -1.7135
N -4.0535 0.3175 -2.0691
H -0.4472 -0.7161 -1.6066
H -1.9528 -1.1386 -0.8524
H 1.3971 -3.3615 -0.0637
N 2.6616 2.1293 0.6330
H 2.0698 -0.2365 2.7967
N -2.4351 2.0338 -1.6602
H -0.3088 -0.2444 4.0083
C 1.0923 -0.0846 2.3370
H 1.2676 -1.5714 -2.5049
C -0.8710 -1.2472 -0.7498
C -3.6685 1.0047 0.0838
C 0.9407 -3.1354 -1.0285
C 0.3313 3.1063 0.2572
H 1.3985 0.4950 -0.8506
C 1.8490 -2.1519 -1.7841
H -2.1151 2.4937 1.4821
C 1.0192 -0.6742 0.9283
H -1.0899 4.5801 0.6828
C -0.4355 -0.5033 0.5050
C -3.1469 1.2018 -2.4377
H -2.9532 1.2549 -3.5004
H -0.5911 0.5625 0.3276
H -0.9490 -3.2511 0.0182
C 1.9820 -0.1132 -0.1536
N -2.0757 2.7622 0.5133
C 3.0186 0.7922 0.4753
C -0.5375 -2.7326 -0.8501
O 4.1116 0.4291 0.8478
C -1.0168 3.6646 0.0969
C -0.0011 -0.7963 3.1239
H 3.3510 2.6888 1.1110
C 1.4357 2.6510 0.4254
H 0.8837 0.9865 2.3109
C 2.7075 -1.2175 -0.9261
H 0.9417 -4.0828 -1.5692
N -4.3158 0.2255 -0.7466
H -1.2043 3.9140 -0.9442
C -2.7027 1.9421 -0.3682
H 3.2805 -1.8102 -0.2098
S -1.4205 -0.9480 1.9825
H 2.5518 -2.7362 -2.3802
SMILES: O=C(NC#CCNc1cnncn1)[C@H]1CCCCC[C@H]2SCC[C@@H]21